Conformers (calculated, gas phase, atoms numbered as in the SMILES, hydrogens last, ±0.4 kJ/mol)

**C=C(CO/C=C/C)C(F)F**

conformer: shape, relative energy (kJ/mol)
1: C1-C2-C3-O4 122°; C2-C3-O4-C5 178°; C3-O4-C5-C6 0°; C1-C2-C8-F9 2°, 0.00
2: C1-C2-C3-O4 6°; C2-C3-O4-C5 -179°; C3-O4-C5-C6 0°; C1-C2-C8-F9 9°, 3.27
3: C1-C2-C3-O4 -137°; C2-C3-O4-C5 75°; C3-O4-C5-C6 0°; C1-C2-C8-F9 0°, 3.55
4: C1-C2-C3-O4 -5°; C2-C3-O4-C5 -79°; C3-O4-C5-C6 167°; C1-C2-C8-F9 119°, 4.41
5: C1-C2-C3-O4 1°; C2-C3-O4-C5 177°; C3-O4-C5-C6 166°; C1-C2-C8-F9 123°, 6.54

**C=C(CO/C=C\C)C(F)F**

1: C1-C2-C3-O4 6°; C2-C3-O4-C5 79°; C3-O4-C5-C6 -168°; C1-C2-C8-F9 125°, 0.00
2: C1-C2-C3-O4 127°; C2-C3-O4-C5 -68°; C3-O4-C5-C6 157°; C1-C2-C8-F9 3°, 1.63
3: C1-C2-C3-O4 -1°; C2-C3-O4-C5 177°; C3-O4-C5-C6 168°; C1-C2-C8-F9 121°, 2.21

**CO[C@@H]1CC[C@@H](OC)C1=O**

1: C1-O2-C3-C4 -173°; C5-C6-O7-C8 -173°, 0.00
2: C1-O2-C3-C4 -163°; C5-C6-O7-C8 -164°, 2.44
3: C1-O2-C3-C4 -73°; C5-C6-O7-C8 -164°, 8.48
4: C1-O2-C3-C4 -173°; C5-C6-O7-C8 -82°, 8.59
5: C1-O2-C3-C4 -163°; C5-C6-O7-C8 67°, 10.09

**CC(=O)OC/N=C/C(=O)O**

1: C1-C2-O4-C5 -179°; C2-O4-C5-N6 180°; O4-C5-N6-C7 -1°; N6-C7-C8-O9 180°; C7-C8-O10-H17 0°; hydrogen bond O10-H···N6 2.05 Å, 0.00
2: C1-C2-O4-C5 177°; C2-O4-C5-N6 -78°; O4-C5-N6-C7 130°; N6-C7-C8-O9 -178°; C7-C8-O10-H17 0°; hydrogen bond O10-H···N6 2.05 Å, 3.98
3: C1-C2-O4-C5 178°; C2-O4-C5-N6 -175°; O4-C5-N6-C7 -141°; N6-C7-C8-O9 178°; C7-C8-O10-H17 1°; hydrogen bond O10-H···N6 2.06 Å, 9.40
4: C1-C2-O4-C5 -180°; C2-O4-C5-N6 -180°; O4-C5-N6-C7 179°; N6-C7-C8-O9 180°; C7-C8-O10-H17 0°; hydrogen bond O10-H···N6 2.05 Å, 10.93
5: C1-C2-O4-C5 176°; C2-O4-C5-N6 -77°; O4-C5-N6-C7 133°; N6-C7-C8-O9 -176°; C7-C8-O10-H17 180°, 14.82